**Computed isomers (isolated molecules, 298.15 K)**

C11H13NO2S (±1 kJ/mol)

isomer: ΔH relative to the lowest isomer listed (kJ/mol)
C=C[C@@H](O/C=C/[S@](C)=O)c1ccncc1: 0.0
C=C[C@@H](O/C=C/[S@@](C)=O)c1ccncc1: 1.7
C=C[C@@H](O/C=C\[S@](C)=O)c1ccncc1: 11.3
C=C[C@@H](O/C=C\[S@@](C)=O)c1ccncc1: 12.2

C10H7F3O (±3 kJ/mol)

Cc1cc2ccc(C(F)(F)F)cc2o1: 0.0
FC(F)(F)OC=C=Cc1ccccc1: 176.4
C#CCOc1cccc(C(F)(F)F)c1: 219.7

C15H23NO (±1.1 kJ/mol)

C[C@@H](c1ccccn1)[C@@H]1CCC[C@H](CCO)C1: 0.0
C[C@@H](c1ccccn1)[C@H]1CCC[C@@H](CCO)C1: 0.3
C[C@@H](c1ccccn1)[C@H]1CCC[C@H](CCO)C1: 3.8
C[C@@H](c1ccccn1)[C@@H]1CCC[C@@H](CCO)C1: 7.0

C8H11NO3S (±2 kJ/mol)

CCNS(=O)(=O)c1cccc(O)c1: 0.0
NCCOS(=O)(=O)c1ccccc1: 18.9
COS(=O)(=O)c1cccc(CN)c1: 23.9
CNS(=O)(=O)c1cccc(CO)c1: 28.7
CS(=O)(=O)c1cccnc1CCO: 30.5
CS(=O)(=O)c1ncccc1CCO: 35.8

C6H7FO (±1.5 kJ/mol)

FCC1C=COC=C1: 0.0
O=CC1=C[C@@H](CF)C1: 49.2
CC(=O)CC1=C[C@@H]1F: 98.7
FCC1=C[C@@H]1[C@H]1CO1: 250.0

C15H23N (±1.1 kJ/mol)

CN(C)c1cccc(/C=C/CC(C)(C)C)c1: 0.0
CN(C)c1cccc(/C=C\CC(C)(C)C)c1: 8.9

C12H18N2O3 (±3 kJ/mol)

COc1ccc([C@@H](N)C(=O)NCCCO)cc1: 0.0
COCCNC(=O)[C@@H](N)c1ccc(OC)cc1: 43.8
COC[C@@H](N)C(=O)NCc1ccc(OC)cc1: 44.0

C17H26N2O (±1.3 kJ/mol)

CC(C)(C)[C@@H]1CCNCC[C@@H]1C(=O)Nc1ccccc1: 0.0
CC(C)(C)[C@@H]1CCNCC[C@H]1C(=O)Nc1ccccc1: 14.7